A relaxed molecule: computed positions (Å); atoms in no particular order

26
C12H10O4
H -3.184 -2.656 -2.553
C 0.576 1.937 0.113
C 1.719 -2.122 -1.261
H 0.034 3.877 3.414
H 0.730 1.390 -0.807
O 1.572 0.153 1.440
H 3.481 -1.057 -0.330
C 0.402 -2.008 -0.941
H -0.663 4.882 1.259
C -0.206 3.903 1.279
C -0.766 -2.660 -1.530
O -0.688 -3.464 -2.428
H -0.306 3.632 -0.847
C 0.952 1.392 1.330
O -1.910 -2.267 -0.960
H 2.116 -2.753 -2.036
O 0.236 -1.125 0.091
C -3.079 -2.895 -1.498
H -3.908 -2.494 -0.928
C 0.765 2.078 2.521
C 1.471 -0.682 0.400
H -3.015 -3.973 -1.381
C 2.426 -1.248 -0.384
C 0.184 3.338 2.490
H 1.072 1.617 3.449
C -0.008 3.200 0.098

Bonds of each atom but hydrogen, with their lengths:
C2: H5 1.081, C14 1.385, C26 1.392
C3: C8 1.360, H16 1.075, C23 1.426
O6: C14 1.390, C21 1.338
C8: C3 1.360, C11 1.462, O17 1.368
C10: H9 1.081, C24 1.392, C26 1.389
C11: C8 1.462, O12 1.208, O15 1.337
O12: C11 1.208
C14: C2 1.385, O6 1.390, C20 1.387
O15: C11 1.337, C18 1.432
O17: C8 1.368, C21 1.348
C18: H1 1.087, O15 1.432, H19 1.083, H22 1.086
C20: C14 1.387, C24 1.388, H25 1.081
C21: O6 1.338, O17 1.348, C23 1.359
C23: C3 1.426, H7 1.074, C21 1.359
C24: H4 1.080, C10 1.392, C20 1.388
C26: C2 1.392, C10 1.389, H13 1.081

Double bond: C11=O12
Aromatic bonds: C2:C14, C2:C26, C3:C8, C3:C23, C8:O17, C10:C24, C10:C26, C14:C20, O17:C21, C20:C24, C21:C23

SMILES: COC(=O)c1ccc(Oc2ccccc2)o1

Atoms in the order of the SMILES: C18, O15, C11, O12, C8, C3, C23, C21, O6, C14, C20, C24, C10, C26, C2, O17